# Conformers (computed, isolated molecules, atoms numbered as in the SMILES, hydrogens last, ±0.4 kJ/mol)

## CO[C@@]1(NN)CNC[C@@H]2CCC[C@@H](C(F)(F)F)[C@H](C)[C@H]21

| conformer | shape | ΔE (kJ/mol) |
| --- | --- | --- |
| 1 | C1-O2-C3-N4 -70°; O2-C3-N4-N5 -31°; C3-N4-N5-H25 -96°; C12-C13-C14-F15 -51°; O2 on C3 axial; N4 on C3 equatorial; C10 on C9 equatorial; C18 on C20 equatorial; hydrogen bond N5-H···O2 2.20 Å | 0.0 |
| 2 | C1-O2-C3-N4 -51°; O2-C3-N4-N5 80°; C3-N4-N5-H25 -97°; C12-C13-C14-F15 -169°; O2 on C3 axial; N4 on C3 equatorial; C10 on C9 equatorial; C18 on C20 equatorial | 0.9 |
| 3 | C1-O2-C3-N4 -50°; O2-C3-N4-N5 -180°; C3-N4-N5-H25 -90°; C12-C13-C14-F15 -54°; O2 on C3 axial; N4 on C3 equatorial; C10 on C9 equatorial; C18 on C20 equatorial | 5.8 |
| 4 | C1-O2-C3-N4 -69°; O2-C3-N4-N5 176°; C3-N4-N5-H25 -91°; C12-C13-C14-F15 -172°; O2 on C3 axial; N4 on C3 equatorial; C10 on C9 equatorial; C18 on C20 equatorial | 6.1 |
| 5 | C1-O2-C3-N4 -144°; O2-C3-N4-N5 54°; C3-N4-N5-H25 86°; C12-C13-C14-F15 -169°; O2 on C3 axial; N4 on C3 equatorial; C10 on C9 equatorial; C18 on C20 equatorial | 6.2 |

## CO[C@@]1(NN)CNC[C@@H]2CCC[C@H](C(F)(F)F)[C@@H](C)[C@H]21

| conformer | shape | ΔE (kJ/mol) |
| --- | --- | --- |
| 1 | C1-O2-C3-N4 -72°; O2-C3-N4-N5 -177°; C3-N4-N5-H25 -145°; C12-C13-C14-F15 54°; O2 on C3 axial; N4 on C3 equatorial; C10 on C9 equatorial; C18 on C20 equatorial | 0.0 |
| 2 | C1-O2-C3-N4 -57°; O2-C3-N4-N5 93°; C3-N4-N5-H25 -147°; C12-C13-C14-F15 51°; O2 on C3 axial; N4 on C3 equatorial; C10 on C9 equatorial; C18 on C20 equatorial | 14.0 |
| 3 | C1-O2-C3-N4 -52°; O2-C3-N4-N5 -174°; C3-N4-N5-H25 88°; C12-C13-C14-F15 54° | 17.9 |
| 4 | C1-O2-C3-N4 17°; O2-C3-N4-N5 80°; C3-N4-N5-H25 37°; C12-C13-C14-F15 171°; O2 on C3 axial; N4 on C3 equatorial; C10 on C9 equatorial; C18 on C20 equatorial | 26.3 |

## CO[C@@]1(NO)C[C@H](SC)CCN1

| conformer | shape | ΔE (kJ/mol) |
| --- | --- | --- |
| 1 | C1-O2-C3-N4 64°; O2-C3-N4-O5 69°; C3-N4-O5-H17 -110°; C6-C7-S8-C9 66°; O2 on C3 axial; N4 on C3 equatorial; S8 on C7 equatorial | 0.0 |
| 2 | C1-O2-C3-N4 69°; O2-C3-N4-O5 -77°; C3-N4-O5-H17 -121°; C6-C7-S8-C9 169°; O2 on C3 axial; N4 on C3 equatorial; S8 on C7 equatorial | 7.9 |
| 3 | C1-O2-C3-N4 67°; O2-C3-N4-O5 51°; C3-N4-O5-H17 -41°; C6-C7-S8-C9 168°; O2 on C3 axial; N4 on C3 equatorial; S8 on C7 equatorial; hydrogen bond O5-H···O2 2.19 Å | 8.0 |
| 4 | C1-O2-C3-N4 69°; O2-C3-N4-O5 178°; C3-N4-O5-H17 127°; C6-C7-S8-C9 67°; O2 on C3 axial; N4 on C3 equatorial; S8 on C7 equatorial | 8.1 |

## CO[C@@]1(NO)Nc2cnnnc2N1

| conformer | shape | ΔE (kJ/mol) |
| --- | --- | --- |
| 1 | C1-O2-C3-N4 176°; O2-C3-N4-O5 162°; C3-N4-O5-H18 122° | 0.0 |
| 2 | C1-O2-C3-N4 -178°; O2-C3-N4-O5 72°; C3-N4-O5-H18 -104° | 1.7 |
| 3 | C1-O2-C3-N4 -175°; O2-C3-N4-O5 74°; C3-N4-O5-H18 -103° | 2.9 |
| 4 | C1-O2-C3-N4 -177°; O2-C3-N4-O5 57°; C3-N4-O5-H18 -53° | 9.3 |

## COC1(NS(=O)(=O)c2ccsn2)CCCCCC1

| conformer | shape | ΔE (kJ/mol) |
| --- | --- | --- |
| 1 | C1-O2-C3-N4 69°; O2-C3-N4-S5 63°; C3-N4-S5-O6 52°; N4-S5-C8-C9 114° | 0.0 |
| 2 | C1-O2-C3-N4 67°; O2-C3-N4-S5 -111°; C3-N4-S5-O6 40°; N4-S5-C8-C9 133° | 1.4 |
| 3 | C1-O2-C3-N4 -167°; O2-C3-N4-S5 74°; C3-N4-S5-O6 64°; N4-S5-C8-C9 -89° | 9.6 |
| 4 | C1-O2-C3-N4 170°; O2-C3-N4-S5 43°; C3-N4-S5-O6 46°; N4-S5-C8-C9 124° | 9.8 |
| 5 | C1-O2-C3-N4 -69°; O2-C3-N4-S5 -40°; C3-N4-S5-O6 -170°; N4-S5-C8-C9 111° | 13.8 |

## CO[C@]1(NS(=O)(=O)c2cnc[nH]2)C[C@@H](NN)C1

| conformer | shape | ΔE (kJ/mol) |
| --- | --- | --- |
| 1 | C1-O2-C3-N4 64°; O2-C3-N4-S5 -165°; C3-N4-S5-O6 45°; N4-S5-C8-C9 -104°; C13-C14-N15-N16 177° | 0.0 |
| 2 | C1-O2-C3-N4 -64°; O2-C3-N4-S5 163°; C3-N4-S5-O6 -174°; N4-S5-C8-C9 106°; C13-C14-N15-N16 173° | 2.3 |
| 3 | C1-O2-C3-N4 -67°; O2-C3-N4-S5 -48°; C3-N4-S5-O6 -156°; N4-S5-C8-C9 -93°; C13-C14-N15-N16 167° | 15.1 |
| 4 | C1-O2-C3-N4 64°; O2-C3-N4-S5 -111°; C3-N4-S5-O6 167°; N4-S5-C8-C9 -45°; C13-C14-N15-N16 -69° | 18.6 |
| 5 | C1-O2-C3-N4 -66°; O2-C3-N4-S5 156°; C3-N4-S5-O6 179°; N4-S5-C8-C9 -80°; C13-C14-N15-N16 -179° | 18.8 |